# Computed geometry of CC(=O)/C=C/C=C\CO, C7H10O2 (gas phase, Å, at the energy minimum)

19
CC(=O)/C=C/C=C\CO C7H10O2
C -2.7657 -0.8369 -0.6975
C -2.4873 -0.9528 0.7809
O -3.3566 -1.2972 1.5603
C -1.1370 -0.6393 1.2886
C -0.1092 -0.2346 0.5220
C 1.1977 0.0778 1.0694
C 2.2714 0.4877 0.3723
C 2.3423 0.7283 -1.1013
O 2.7201 2.0705 -1.3846
H -2.5981 0.1843 -1.0395
H -2.1049 -1.4907 -1.2662
H -3.7984 -1.1152 -0.8792
H -1.0185 -0.7554 2.3593
H -0.2565 -0.1302 -0.5449
H 1.2958 -0.0352 2.1428
H 3.1862 0.7018 0.9119
H 3.1252 0.1118 -1.5407
H 1.4057 0.4764 -1.6007
H 2.0877 2.6489 -0.9531

Rotational constants (GHz): 4.036, 0.587, 0.530